## Computed bond dissociation enthalpies (isolated molecules, 298.15 K, ±2 kJ/mol)

### C=Cc1cc(C#N)on1

| bond | radicals formed | bond dissociation enthalpy (kJ/mol) |
| --- | --- | --- |
| C-C | vinyl radical ([CH]=C) + N#Cc1c[c]no1 | 514 |
| C-C | C=Cc1c[c]on1 + [C]#N | 561 |
| C-H | [CH]=Cc1cc(C#N)on1 + hydrogen atom ([H]) | 467 |
| C-H | C=[C]c1cc(C#N)on1 + hydrogen atom ([H]) | 455 |
| C-H | C=Cc1[c]c(C#N)on1 + hydrogen atom ([H]) | 511 |

### C=Cc1cc(C(C)=O)no1

| bond | radicals formed | bond dissociation enthalpy (kJ/mol) |
| --- | --- | --- |
| C-C | vinyl radical ([CH]=C) + CC(=O)c1c[c]on1 | 524 |
| C-C | C=Cc1c[c]no1 + acetyl radical (C[C]=O) | 427 |
| C-C | C=Cc1cc([C]=O)no1 + methyl radical ([CH3]) | 372 |
| C-H | [CH]=Cc1cc(C(C)=O)no1 + hydrogen atom ([H]) | 473 |
| C-H | C=[C]c1cc(C(C)=O)no1 + hydrogen atom ([H]) | 444 |
| C-H | C=Cc1[c]c(C(C)=O)no1 + hydrogen atom ([H]) | 514 |
| C-H | [CH2]C(=O)c1cc(C=C)on1 + hydrogen atom ([H]) | 401 |

### C=Cc1cc(C2CC2)on1

| bond | radicals formed | bond dissociation enthalpy (kJ/mol) |
| --- | --- | --- |
| C-C | vinyl radical ([CH]=C) + [c]1cc(C2CC2)on1 | 508 |
| C-C | C=Cc1c[c]on1 + [CH]1CC1 | 509 |
| C-H | [CH]=Cc1cc(C2CC2)on1 + hydrogen atom ([H]) | 467 |
| C-H | C=[C]c1cc(C2CC2)on1 + hydrogen atom ([H]) | 453 |
| C-H | C=Cc1[c]c(C2CC2)on1 + hydrogen atom ([H]) | 506 |
| C-H | C=Cc1cc([C]2CC2)on1 + hydrogen atom ([H]) | 416 |
| C-H | C=Cc1cc(C2[CH]C2)on1 + hydrogen atom ([H]) | 456 |

### C=Cc1cc(C=C)on1

| bond | radicals formed | bond dissociation enthalpy (kJ/mol) |
| --- | --- | --- |
| C-C | vinyl radical ([CH]=C) + C=Cc1c[c]no1 | 510 |
| C-C | C=Cc1c[c]on1 + vinyl radical ([CH]=C) | 521 |
| C-H | [CH]=Cc1cc(C=C)on1 + hydrogen atom ([H]) | 467 |
| C-H | C=[C]c1cc(C=C)on1 + hydrogen atom ([H]) | 452 |
| C-H | C=Cc1[c]c(C=C)on1 + hydrogen atom ([H]) | 506 |
| C-H | C=[C]c1cc(C=C)no1 + hydrogen atom ([H]) | 444 |
| C-H | [CH]=Cc1cc(C=C)no1 + hydrogen atom ([H]) | 472 |

### C=Cc1cc(CC)no1

| bond | radicals formed | bond dissociation enthalpy (kJ/mol) |
| --- | --- | --- |
| C-C | vinyl radical ([CH]=C) + CCc1c[c]on1 | 519 |
| C-C | C=Cc1c[c]no1 + ethyl radical ([CH2]C) | 455 |
| C-C | [CH2]c1cc(C=C)on1 + methyl radical ([CH3]) | 339 |
| C-H | [CH]=Cc1cc(CC)no1 + hydrogen atom ([H]) | 472 |
| C-H | C=[C]c1cc(CC)no1 + hydrogen atom ([H]) | 443 |
| C-H | C=Cc1[c]c(CC)no1 + hydrogen atom ([H]) | 506 |
| C-H | C=Cc1cc([CH]C)no1 + hydrogen atom ([H]) | 378 |
| C-H | [CH2]Cc1cc(C=C)on1 + hydrogen atom ([H]) | 426 |

### C=Cc1cc(CO)on1

| bond | radicals formed | bond dissociation enthalpy (kJ/mol) |
| --- | --- | --- |
| C-C | vinyl radical ([CH]=C) + OCc1c[c]no1 | 507 |
| C-C | C=Cc1c[c]on1 + [CH2]O | 443 |
| C-O | [CH2]c1cc(C=C)no1 + hydroxyl radical ([OH]) | 332 |
| C-H | [CH]=Cc1cc(CO)on1 + hydrogen atom ([H]) | 468 |
| C-H | C=[C]c1cc(CO)on1 + hydrogen atom ([H]) | 451 |
| C-H | C=Cc1[c]c(CO)on1 + hydrogen atom ([H]) | 507 |
| C-H | C=Cc1cc([CH]O)on1 + hydrogen atom ([H]) | 349 |
| O-H | C=Cc1cc(C[O])on1 + hydrogen atom ([H]) | 441 |

### C=Cc1cc(Cc2ccccc2)no1

| bond | radicals formed | bond dissociation enthalpy (kJ/mol) |
| --- | --- | --- |
| C-C | vinyl radical ([CH]=C) + [c]1cc(Cc2ccccc2)no1 | 519 |
| C-C | C=Cc1c[c]no1 + benzyl radical ([CH2]c1ccccc1) | 407 |
| C-C | [CH2]c1cc(C=C)on1 + phenyl radical ([c]1ccccc1) | 393 |
| C-H | [CH]=Cc1cc(Cc2ccccc2)no1 + hydrogen atom ([H]) | 473 |
| C-H | C=[C]c1cc(Cc2ccccc2)no1 + hydrogen atom ([H]) | 443 |
| C-H | C=Cc1[c]c(Cc2ccccc2)no1 + hydrogen atom ([H]) | 508 |
| C-H | C=Cc1cc([CH]c2ccccc2)no1 + hydrogen atom ([H]) | 357 |
| C-H | C=Cc1cc(Cc2[c]cccc2)no1 + hydrogen atom ([H]) | 471 |
| C-H | C=Cc1cc(Cc2c[c]ccc2)no1 + hydrogen atom ([H]) | 471 |
| C-H | C=Cc1cc(Cc2cc[c]cc2)no1 + hydrogen atom ([H]) | 473 |